# Calculated bond strengths (isolated molecules, 298.15 K, ±2 kJ/mol)

## CSc1occ2c(S)ccc(C(N)=O)c12

bond: radicals formed, bond dissociation enthalpy (kJ/mol)
- C-H: CSc1occ2c(S)[c]cc(C(N)=O)c12 + [H], 475.1
- C-H: CSc1o[c]c2c(S)ccc(C(N)=O)c12 + [H], 473.6
- C-H: CSc1occ2c(S)c[c]c(C(N)=O)c12 + [H], 470.6
- N-H: CSc1occ2c(S)ccc(C([NH])=O)c12 + [H], 461.4
- C-C: CSc1occ2c(S)cc[c]c12 + N[C]=O, 422.8
- C-N: CSc1occ2c(S)ccc([C]=O)c12 + [NH2], 411.6
- C-H: [CH2]Sc1occ2c(S)ccc(C(N)=O)c12 + [H], 407.3
- C-S: C[S] + NC(=O)c1ccc(S)c2co[c]c12, 374.6
- C-S: CSc1occ2[c]ccc(C(N)=O)c12 + [SH], 373.7
- S-H: CSc1occ2c([S])ccc(C(N)=O)c12 + [H], 321.2
- C-S: [CH3] + NC(=O)c1ccc(S)c2coc([S])c12, 227.6

## CSc1occc1Br

- C-H: CSc1oc[c]c1Br + [H], 506.2
- C-H: CSc1o[c]cc1Br + [H], 491.9
- C-H: [CH2]Sc1occc1Br + [H], 396.2
- C-S: C[S] + Brc1[c]occ1, 394.6
- C-Br: CSc1[c]cco1 + [Br], 357.4
- C-S: [CH3] + [S]c1occc1Br, 244.5